**Computed reaction thermochemistry (gas phase, 298.15 K, from a machine-learned potential, ±3 kJ/mol)**

| reaction | type | reaction enthalpy (kJ/mol) | Gibbs energy of reaction (kJ/mol) |
| --- | --- | --- | --- |
| CC(C)(C)c1cc(C2CC2)n[nH]1 + hydrogen ([H][H]) = CCCc1cc(C(C)(C)C)[nH]n1 | opening of the three-membered ring with hydrogen | -149 | -117 |
| CC(C)(C)c1cc(C2CC2)n[nH]1 + chlorine (ClCl) = CC(C)(C)c1[nH]nc(C2CC2)c1Cl + hydrogen chloride (Cl) | chlorination of the aromatic ring | -115 | -112 |
| CC(C)(C)c1cc(CN)n[nH]1 + chlorine (ClCl) = CC(C)(CCl)c1cc(CN)n[nH]1 + hydrogen chloride (Cl) | chlorination of a saturated carbon | -121 | -117 |
| CC(C)(C)c1cc(CN)n[nH]1 + chlorine (ClCl) = CC(C)(C)c1cc(C(N)Cl)n[nH]1 + hydrogen chloride (Cl) | chlorination of a saturated carbon | -145 | -141 |
| CC(C)(C)c1cc(CO)[nH]n1 + chlorine (ClCl) = CC(C)(C)c1cc(C(O)Cl)[nH]n1 + hydrogen chloride (Cl) | chlorination of a saturated carbon | -135 | -131 |
| CC(C)(C)c1cc(CO)[nH]n1 = CC(C)(C)c1cc(C=O)[nH]n1 + hydrogen ([H][H]) | loss of hydrogen from the alcohol | 58 | 23 |
| CC(C)(C)c1cc(CO)n[nH]1 + nitric acid (O[N+](=O)[O-]) = CC(C)(C)c1[nH]nc(CO)c1[N+](=O)[O-] + water (O) | nitration of the aromatic ring with nitric acid | -121 | -108 |
| CC(C)(C)c1cc(CO)n[nH]1 + chlorine (ClCl) = CC(C)(C)c1[nH]nc(CO)c1Cl + hydrogen chloride (Cl) | chlorination of the aromatic ring | -112 | -110 |
| CC(C)(C)c1cc(Cl)[nH]n1 + methane (C) = ethane (CC) + CC(C)c1cc(Cl)[nH]n1 | exchange of groups with methane | 20 | 13 |
| CC(C)(C)c1cc(Cl)[nH]n1 + nitric acid (O[N+](=O)[O-]) = CC(C)(C)c1n[nH]c(Cl)c1[N+](=O)[O-] + water (O) | nitration of the aromatic ring with nitric acid | -96 | -88 |
| CC(C)(C)c1cc(Cl)n[nH]1 + nitric acid (O[N+](=O)[O-]) = CC(C)(C)c1[nH]nc(Cl)c1[N+](=O)[O-] + water (O) | nitration of the aromatic ring with nitric acid | -98 | -89 |
| CC(C)(C)c1cc(Cl)n[nH]1 + methane (C) = ethane (CC) + CC(C)c1cc(Cl)n[nH]1 | exchange of groups with methane | 21 | 15 |
| CC(C)(C)c1cc(F)[nH]n1 + chlorine (ClCl) = CC(C)(CCl)c1cc(F)[nH]n1 + hydrogen chloride (Cl) | chlorination of a saturated carbon | -120 | -117 |
| CC(C)(C)c1cc(F)[nH]n1 + nitric acid (O[N+](=O)[O-]) = CC(C)(C)c1n[nH]c(F)c1[N+](=O)[O-] + water (O) | nitration of the aromatic ring with nitric acid | -95 | -86 |
| CC(C)(C)c1cc(O)[nH]n1 + methane (C) = ethane (CC) + CC(C)c1cc(O)[nH]n1 | exchange of groups with methane | 19 | 12 |
| CC(C)(C)c1cc(O)[nH]n1 + chlorine (ClCl) = CC(C)(C)c1n[nH]c(O)c1Cl + hydrogen chloride (Cl) | chlorination of the aromatic ring | -115 | -112 |
| CC(C)(C)c1cc([N+](=O)[O-])[nH]n1 + nitric acid (O[N+](=O)[O-]) = CC(C)(C)c1n[nH]c([N+](=O)[O-])c1[N+](=O)[O-] + water (O) | nitration of the aromatic ring with nitric acid | -72 | -67 |
| CC(C)(C)c1cc([N+](=O)[O-])[nH]n1 + methane (C) = ethane (CC) + CC(C)c1cc([N+](=O)[O-])[nH]n1 | exchange of groups with methane | 21 | 14 |
| CC(C)c1cc(-c2ccccc2)[nH]n1 + chlorine (ClCl) = CC(C)c1n[nH]c(-c2ccccc2)c1Cl + hydrogen chloride (Cl) | chlorination of the aromatic ring | -111 | -108 |
| CC(C)c1cc(-c2ccccc2)[nH]n1 + chlorine (ClCl) = CC(CCl)c1cc(-c2ccccc2)[nH]n1 + hydrogen chloride (Cl) | chlorination of a saturated carbon | -121 | -118 |
| CC(C)c1cc(Br)n[nH]1 + nitric acid (O[N+](=O)[O-]) = CC(C)c1[nH]nc(Br)c1[N+](=O)[O-] + water (O) | nitration of the aromatic ring with nitric acid | -109 | -100 |
| CC(C)c1cc(Br)n[nH]1 + hydrogen chloride (Cl) = CC(C)c1cc(Cl)n[nH]1 + hydrogen bromide (Br) | exchange of bromine for chlorine | 4 | 4 |
| CC(C)c1cc(C#N)[nH]n1 + water (O) = CC(C)c1cc(C(N)=O)[nH]n1 | addition of water to the C≡N bond | -91 | -47 |
| CC(C)c1cc(C#N)[nH]n1 + methane (C) = hydrogen cyanide (C#N) + Cc1cc(C(C)C)n[nH]1 | exchange of groups with methane | 25 | 20 |